Proton affinities of CSC(=O)CC1CO1, computed (isolated molecules, 298.15 K, machine-learned potential, ±1.9 kJ/mol)

ion formed         atom  proton affinity (kJ/mol)
CSC(=[OH+])CC1CO1  O     874.2
C[SH+]C(=O)CC1CO1  S     808.6